Geometry, computed (gas phase, Å, at the energy minimum)

CC[Si@@](CF)(CP(C)C)[C@H](C)O/N=C(\OC(F)(F)F)c1nnns1, C11H19F4N4O2PSSi:

Rotational constants (GHz): 0.275, 0.107, 0.098

43
CC[Si@@](CF)(CP(C)C)[C@H](C)O/N=C(\OC(F)(F)F)c1nnns1
H 2.5374 3.8390 -0.4255
C 3.9558 -2.0079 0.1697
F 2.9522 2.3029 -2.5728
C 0.6332 2.8288 -0.1006
F -2.4233 1.2871 2.1432
H 1.6030 4.4897 0.9200
H 1.4298 -3.5145 -0.0650
H -0.0153 2.5710 0.7421
H 1.9813 0.1187 0.9547
H -0.4186 -0.6223 -1.8620
H 3.7779 -1.8668 1.2371
C 1.7299 1.6263 -2.7385
N -3.8987 -2.9142 2.2556
F -3.8099 -0.0191 3.1146
H -2.5949 0.5376 -2.1856
H -1.8935 2.0499 -1.5909
C 2.2325 0.1870 -0.1086
F -1.8927 0.3726 4.0171
H 0.0411 3.4821 -0.7479
C -2.4899 -1.3058 1.0865
C 1.8768 3.5736 0.3985
N -4.8510 -3.8490 2.0134
H 1.0840 2.2665 -3.3424
C -3.5150 -2.3423 1.1417
H 1.9348 0.7160 -3.3049
Si 1.0083 1.2531 -1.0296
H 2.4490 2.9587 1.0930
C -2.5211 0.1846 2.8790
H 1.1990 -2.2204 1.1294
P 2.5031 -1.4909 -0.8269
S -4.3340 -2.9588 -0.2120
H 4.1725 -3.0589 -0.0195
H -1.3198 1.3378 -3.1047
N -2.0793 -0.9335 -0.0659
H 3.1901 0.7146 -0.1836
O -1.0860 -0.0035 -0.0087
H 0.2288 -2.2617 -0.3547
N -5.1907 -3.9959 0.7906
C -0.6192 0.3209 -1.3443
H 4.8266 -1.4244 -0.1263
O -1.9369 -0.8861 2.2697
C -1.6727 1.1110 -2.0981
C 1.2151 -2.4534 0.0630

CC[Si@@](c1cccc(C(=O)O)c1)([C@@H](/C=N/O)OC)[C@@H](OC)C(F)F, C15H21F2NO5Si:

Rotational constants (GHz): 0.266, 0.166, 0.139

45
CC[Si@@](c1cccc(C(=O)O)c1)([C@@H](/C=N/O)OC)[C@@H](OC)C(F)F
H 0.5352 1.4809 -3.7254
C -0.9974 1.0030 2.3431
H -0.6357 -3.8958 -2.6852
H 2.0957 1.5026 -0.2144
H 1.4157 2.2079 -2.3637
H -2.6441 1.4637 3.6835
C 3.7253 -1.4000 0.3292
C 0.4279 2.0339 -2.7972
H -3.8448 -2.1331 1.3336
H -2.9824 -3.3422 0.3451
H -1.8903 3.3239 -1.6206
O 4.4139 1.9382 -0.9233
F -2.9719 1.8920 -0.7839
H -0.5022 1.9649 2.5035
C 2.6618 -2.1786 0.7677
H 2.8276 -3.2126 1.0352
H -2.9718 0.1358 2.5774
C -2.9266 -2.7205 1.2382
C -1.5937 -1.5127 -1.2196
H 0.5597 -2.2657 1.1721
C 1.1347 -0.3011 0.5079
H -1.7503 -0.8750 -2.0858
H 4.7198 -1.8132 0.2517
N -1.1600 -2.7017 -1.3508
H -2.8385 -0.4450 0.1033
H 0.2055 2.5268 -0.4110
O -0.3675 1.2363 -1.9355
C -2.4912 1.1097 2.6646
C -1.8572 2.6768 -0.7444
O -0.9687 -2.9968 -2.7159
F -1.9583 3.4534 0.3682
H -0.0455 2.9967 -3.0068
H -3.0005 1.8005 1.9953
Si -0.5889 0.4149 0.6173
O 5.7860 0.2146 -0.5328
C 1.3821 -1.6395 0.8522
C 2.2151 0.4661 0.0704
H -0.5212 0.2978 3.0289
C 3.4965 -0.0720 -0.0250
H 6.3990 0.8697 -0.8885
C 4.5743 0.8068 -0.5344
C -1.8517 -0.9292 0.1313
C -0.6070 1.8336 -0.6673
H -2.8109 -3.3513 2.1150
O -1.7974 -1.8644 1.1966

CC[Si@@](c1cccc(C(=O)O)c1)([C@@H](/C=N\O)OC)[C@@H](OC)C(F)F, C15H21F2NO5Si:

Rotational constants (GHz): 0.277, 0.165, 0.142

45
CC[Si@@](c1cccc(C(=O)O)c1)([C@@H](/C=N\O)OC)[C@@H](OC)C(F)F
H -1.8769 -0.1381 1.0108
H 4.3527 -2.5765 0.6807
Si 0.8501 0.3877 -0.1537
C -1.1359 0.9062 -2.1246
H 1.9649 1.3637 -2.0811
O 2.8479 -1.3577 0.0900
C -2.4260 0.9696 -2.6416
C -2.0030 0.1910 -0.0101
F 1.9930 0.9380 3.7568
C -3.2979 0.2639 -0.5179
H 3.3744 -3.2252 -0.6550
H 2.1644 3.7596 -1.3898
C -4.4151 -0.0802 0.3939
H 2.4526 -1.4607 -2.4626
H -2.5824 1.2707 -3.6676
F 2.7451 1.8761 1.9344
H 2.8048 -0.0956 2.2613
H 2.9651 1.4871 -0.6554
C 1.5267 -1.3653 -0.4505
H -1.4021 0.3276 3.1980
C 1.9452 1.6259 -1.0181
N 0.6291 -2.2427 -2.5998
H -6.2651 -0.2497 0.4780
H -0.3043 1.1631 -2.7692
C 0.7953 0.5819 1.7450
C 1.5576 -1.7095 -1.9036
H -1.1287 -1.3887 3.5485
H 0.4922 3.2387 -1.2150
H 0.8891 -2.0704 0.0922
C -0.8976 0.5129 -0.8006
H 1.5277 3.3775 0.2029
H 2.7194 -3.2142 0.9979
O -4.2882 -0.3901 1.5523
C 1.5062 3.0835 -0.8456
H -1.1004 -2.9127 -2.4342
H -0.0417 -0.1577 4.2381
C -0.6392 -0.4354 3.3721
H -4.5203 0.7010 -2.2281
O 0.1694 -0.6082 2.2134
O -5.6238 -0.0119 -0.2027
C 3.3449 -2.6698 0.2859
C 2.1413 0.7519 2.4128
O -0.4892 -2.5317 -1.7999
H 0.1931 1.4642 2.0016
C -3.5142 0.6501 -1.8398

CC[Si@@](c1cccc(C(=O)O)c1)([C@H](/C=N/O)OC)[C@H](OC)C(F)F, C15H21F2NO5Si:

Rotational constants (GHz): 0.315, 0.148, 0.118

45
CC[Si@@](c1cccc(C(=O)O)c1)([C@H](/C=N/O)OC)[C@H](OC)C(F)F
H -1.2926 -4.1027 -0.3908
H 0.1806 -2.3484 3.8588
H -1.0526 2.2931 -0.7566
C -0.9065 -1.6640 -2.7130
O -1.8329 -2.1068 -0.5405
F 2.9124 1.0989 -3.0230
H -2.7377 1.1632 0.7613
C 0.2020 -1.3921 3.3553
C -2.1196 -3.4794 -0.7441
N -0.0754 -2.2275 -3.4978
H 1.7233 -0.4987 -3.0819
H -3.5345 1.9127 -0.6186
C 0.7212 2.2118 4.2297
C -0.6631 -1.6861 -1.2390
C 2.9491 2.1297 -0.1421
H 0.2646 2.0249 1.5569
H 2.9275 3.1464 0.2404
C 0.4598 0.9961 3.4214
C 0.4415 -0.2334 4.0784
H 0.1685 -2.3798 -1.0465
F 0.7569 1.2219 -3.3340
H 0.9084 4.0586 4.1164
H -0.2182 -2.2367 1.4371
O 1.6622 1.8705 -0.6810
H -1.5891 1.3204 -2.0957
C 0.0049 -0.1009 1.3007
O -0.4485 -2.0404 -4.8342
H -3.0145 -3.7037 -0.1712
C 1.7256 0.5170 -2.6879
Si -0.2111 0.0356 -0.5507
H 0.6131 -0.2583 5.1449
C -0.0147 -1.3240 1.9812
H 3.7219 2.0408 -0.9047
H -1.7838 -1.1501 -3.1013
C 0.2408 1.0614 2.0467
H 2.2558 -0.1196 -0.7521
H -3.2786 0.1669 -0.5776
O 0.9059 2.2187 5.4210
H 3.1635 1.4422 0.6810
H 0.2299 -2.5217 -5.3133
C -2.8372 1.1295 -0.3237
C -1.4796 1.3189 -1.0085
H -2.2969 -3.7005 -1.7989
C 1.5095 0.5533 -1.1952
O 0.7379 3.3423 3.4926